Vibrations of CNC(=O)COO, C3H7NO3 (calculated, isolated molecules, harmonic)

Frequencies (harmonic, cm-1): 33, 73, 106, 174, 206, 234, 331, 399, 512, 542, 626, 672, 843, 879, 1019, 1081, 1121, 1160, 1183, 1274, 1300, 1352, 1381, 1449, 1452, 1510, 1515, 1598, 1755, 3049, 3070, 3116, 3132, 3161, 3647, 3786
Zero-point energy: 69.7 kcal/mol
Entropy at 298.15 K (vibrations below 60 cm^-1 counted as 60): 379.8 J/(mol K)
Rotational constants (GHz): 4.227, 1.860, 1.453